## Computed conformers (isolated molecules, atoms numbered as in the SMILES, hydrogens last, from a machine-learned potential, ±0.1 kcal/mol)

### CCO[C@H]1CNCC[C@@H](O)[C@@H]1CO

{"conformer": "1", "shape": "C1-C2-O3-C4 177°; C2-O3-C4-C5 125°; C8-C9-O10-H28 -51°; C9-C11-C12-O13 -56°; C11-C12-O13-H32 72°; hydrogen bond O13-H···O10 2.16 Å", "relative_energy_kcal_per_mol": 0.00}
{"conformer": "2", "shape": "C1-C2-O3-C4 -177°; C2-O3-C4-C5 88°; C8-C9-O10-H28 153°; C9-C11-C12-O13 71°; C11-C12-O13-H32 -176°; hydrogen bond O10-H···O13 1.85 Å", "relative_energy_kcal_per_mol": 0.38}
{"conformer": "3", "shape": "C1-C2-O3-C4 -76°; C2-O3-C4-C5 124°; C8-C9-O10-H28 -51°; C9-C11-C12-O13 -56°; C11-C12-O13-H32 73°; hydrogen bond O13-H···O10 2.17 Å", "relative_energy_kcal_per_mol": 0.49}
{"conformer": "4", "shape": "C1-C2-O3-C4 85°; C2-O3-C4-C5 94°; C8-C9-O10-H28 53°; C9-C11-C12-O13 -53°; C11-C12-O13-H32 72°; hydrogen bond O13-H···O10 2.12 Å", "relative_energy_kcal_per_mol": 0.78}
{"conformer": "5", "shape": "C1-C2-O3-C4 180°; C2-O3-C4-C5 88°; C8-C9-O10-H28 -54°; C9-C11-C12-O13 75°; C11-C12-O13-H32 -62°; hydrogen bond O13-H···O10 1.95 Å", "relative_energy_kcal_per_mol": 1.49}

### CCO[C@H]1CNCCC[C@H]1/N=C/c1cnn(CN)c1

{"conformer": "1", "shape": "C1-C2-O3-C4 -174°; C2-O3-C4-C5 159°; C9-C10-N11-C12 -125°; N11-C12-C13-C14 177°; N15-N16-C17-N18 -73°", "relative_energy_kcal_per_mol": 0.00}
{"conformer": "2", "shape": "C1-C2-O3-C4 -175°; C2-O3-C4-C5 160°; C9-C10-N11-C12 -118°; N11-C12-C13-C14 0°; N15-N16-C17-N18 69°", "relative_energy_kcal_per_mol": 0.16}
{"conformer": "3", "shape": "C1-C2-O3-C4 -179°; C2-O3-C4-C5 84°; C9-C10-N11-C12 -130°; N11-C12-C13-C14 -179°; N15-N16-C17-N18 -70°", "relative_energy_kcal_per_mol": 0.75}
{"conformer": "4", "shape": "C1-C2-O3-C4 -178°; C2-O3-C4-C5 83°; C9-C10-N11-C12 -129°; N11-C12-C13-C14 -178°; N15-N16-C17-N18 69°", "relative_energy_kcal_per_mol": 0.78}
{"conformer": "5", "shape": "C1-C2-O3-C4 -170°; C2-O3-C4-C5 167°; C9-C10-N11-C12 -112°; N11-C12-C13-C14 3°; N15-N16-C17-N18 -68°", "relative_energy_kcal_per_mol": 1.34}

### CCO[C@H]1CNCCC[C@H]1/N=C\c1cnn(CN)c1

{"conformer": "1", "shape": "C1-C2-O3-C4 176°; C2-O3-C4-C5 132°; C9-C10-N11-C12 -86°; N11-C12-C13-C14 13°; N15-N16-C17-N18 -69°; hydrogen bond N6-H···O3 2.23 Å", "relative_energy_kcal_per_mol": 0.00}
{"conformer": "2", "shape": "C1-C2-O3-C4 176°; C2-O3-C4-C5 133°; C9-C10-N11-C12 -85°; N11-C12-C13-C14 12°; N15-N16-C17-N18 69°; hydrogen bond N6-H···O3 2.22 Å", "relative_energy_kcal_per_mol": 0.01}
{"conformer": "3", "shape": "C1-C2-O3-C4 -174°; C2-O3-C4-C5 161°; C9-C10-N11-C12 -98°; N11-C12-C13-C14 19°; N15-N16-C17-N18 68°", "relative_energy_kcal_per_mol": 0.60}
{"conformer": "4", "shape": "C1-C2-O3-C4 179°; C2-O3-C4-C5 152°; C9-C10-N11-C12 -90°; N11-C12-C13-C14 18°; N15-N16-C17-N18 -71°", "relative_energy_kcal_per_mol": 3.01}

### CCO[C@H]1CNCCC[C@@H]1/N=C\c1cnn(CN)c1

{"conformer": "1", "shape": "C1-C2-O3-C4 -106°; C2-O3-C4-C5 68°; C9-C10-N11-C12 151°; N11-C12-C13-C14 -170°; N15-N16-C17-N18 -66°", "relative_energy_kcal_per_mol": 0.00}
{"conformer": "2", "shape": "C1-C2-O3-C4 166°; C2-O3-C4-C5 57°; C9-C10-N11-C12 152°; N11-C12-C13-C14 11°; N15-N16-C17-N18 -70°", "relative_energy_kcal_per_mol": 1.38}
{"conformer": "3", "shape": "C1-C2-O3-C4 85°; C2-O3-C4-C5 99°; C9-C10-N11-C12 137°; N11-C12-C13-C14 28°; N15-N16-C17-N18 -70°", "relative_energy_kcal_per_mol": 1.41}
{"conformer": "4", "shape": "C1-C2-O3-C4 -78°; C2-O3-C4-C5 128°; C9-C10-N11-C12 135°; N11-C12-C13-C14 32°; N15-N16-C17-N18 -88°", "relative_energy_kcal_per_mol": 3.45}